**Reaction enthalpies from bond strengths, calculated (isolated molecules, 298.15 K, bond dissociation enthalpies in kcal/mol, ±0.6 kcal/mol)**

CC(=O)Oc1ccc2cc(CO)oc2c1 + chlorine, ClCl → CC(=O)Oc1ccc2c(Cl)c(CO)oc2c1 + hydrogen chloride, Cl: ΔH -26.6 kcal/mol
  broken: C-H in CC(=O)Oc1ccc2cc(CO)oc2c1 120.3, Cl-Cl in chlorine, ClCl 57.8
  formed: C-Cl in CC(=O)Oc1ccc2c(Cl)c(CO)oc2c1 101.7, H-Cl in hydrogen chloride, Cl 103.0

CC(=O)Oc1ccc2cc(N)oc2c1 + hydrogen, [H][H] → methane, C + Nc1cc2ccc(OC=O)cc2o1: ΔH -5.2 kcal/mol
  broken: C-C in CC(=O)Oc1ccc2cc(N)oc2c1 93.3, H-H in hydrogen, [H][H] 104.1
  formed: C-H in methane, C 104.7, C-H in Nc1cc2ccc(OC=O)cc2o1 97.9

CC(=O)c1cc2ccc(C(=O)O)cc2o1 + hydrogen sulfide, S → CC(=O)S + O=C(O)c1ccc2ccoc2c1: ΔH 2.6 kcal/mol
  broken: C-C in CC(=O)c1cc2ccc(C(=O)O)cc2o1 105.4, S-H in hydrogen sulfide, S 90.9
  formed: C-S in CC(=O)S 74.1, C-H in O=C(O)c1ccc2ccoc2c1 119.6